Reaction enthalpies from bond strengths, calculated (gas phase, 298.15 K, bond dissociation enthalpies in kJ/mol, machine-learned potential, ±2 kJ/mol)

CC#CC(C)(OC)OC + Cl (hydrogen chloride) -> CC#CC(C)(OC)OCCl + [H][H] (hydrogen); broken C-H in CC#CC(C)(OC)OC 408.2, Cl-H in Cl (hydrogen chloride) 431.1; formed C-Cl in CC#CC(C)(OC)OCCl 348.7, H-H in [H][H] (hydrogen) 435.4; ΔH 839.3 - 784.1 = 55.2 kJ/mol